Computed reaction energies (isolated molecules, 298.15 K, ±2 kJ/mol)

reaction: reaction enthalpy (kJ/mol)
NCC1C=C(O)C1 + bromine, BrBr ⇌ NCC1CC(O)(Br)C1Br: -140
NCC1C=C(O)C1 + chlorine, ClCl ⇌ NC(Cl)C1C=C(O)C1 + hydrogen chloride, Cl: -152
NCC1C=C(O)C1 + hydrogen, [H][H] ⇌ NCC1CC(O)C1: -119
NCC1C=C(O)C1 + hydrogen bromide, Br ⇌ NCC1CC(O)(Br)C1: -83